## Conformers (calculated, gas phase, atoms numbered as in the SMILES, hydrogens last, ±0.1 kcal/mol)

### O=[N+]([O-])c1ccc([C@@H]2CC[C@H](C3CCC3)C2)cc1

conformer	shape	energy above the lowest (kcal/mol)
1	O1-N2-C4-C5 178°; C6-C7-C8-C9 56°; C10-C11-C12-C13 68°	0.00
2	O1-N2-C4-C5 -180°; C6-C7-C8-C9 -128°; C10-C11-C12-C13 68°	0.03
3	O1-N2-C4-C5 -180°; C6-C7-C8-C9 62°; C10-C11-C12-C13 174°	0.20
4	O1-N2-C4-C5 179°; C6-C7-C8-C9 54°; C10-C11-C12-C13 57°	0.50
5	O1-N2-C4-C5 179°; C6-C7-C8-C9 -122°; C10-C11-C12-C13 174°	0.67

### O=[N+]([O-])c1ccc([C@@H]2CC[C@@H](S)C2)cc1

conformer	shape	energy above the lowest (kcal/mol)
1	O1-N2-C4-C5 1°; C6-C7-C8-C9 -121°; C10-C11-S12-H24 180°	0.00
2	O1-N2-C4-C5 1°; C6-C7-C8-C9 -128°; C10-C11-S12-H24 171°	0.04
3	O1-N2-C4-C5 0°; C6-C7-C8-C9 -130°; C10-C11-S12-H24 -59°	0.10
4	O1-N2-C4-C5 0°; C6-C7-C8-C9 -110°; C10-C11-S12-H24 -65°	0.37
5	O1-N2-C4-C5 -180°; C6-C7-C8-C9 67°; C10-C11-S12-H24 180°	0.48

### O=[N+]([O-])c1ccc([C@@H]2CC[C@H](S)C2)cc1

conformer	shape	energy above the lowest (kcal/mol)
1	O1-N2-C4-C5 1°; C6-C7-C8-C9 63°; C10-C11-S12-H24 58°	0.00
2	O1-N2-C4-C5 -1°; C6-C7-C8-C9 63°; C10-C11-S12-H24 -173°	0.21
3	O1-N2-C4-C5 0°; C6-C7-C8-C9 58°; C10-C11-S12-H24 178°	0.59
4	O1-N2-C4-C5 179°; C6-C7-C8-C9 54°; C10-C11-S12-H24 63°	0.75
5	O1-N2-C4-C5 1°; C6-C7-C8-C9 57°; C10-C11-S12-H24 -177°	0.85

### O=[N+]([O-])c1ccc(C2CCCC2)cc1 ((4-nitrophenyl)cyclopentane)

conformer	shape	energy above the lowest (kcal/mol)
1	O1-N2-C4-C5 1°; C6-C7-C8-C9 59°	0.00
2	O1-N2-C4-C5 0°; C6-C7-C8-C9 125°	0.06
3	O1-N2-C4-C5 0°; C6-C7-C8-C9 21°	0.54